Computed enthalpies of isomers (gas phase, 298.15 K, ±1.2 kJ/mol)

C13H19N7O2S:

| isomer | ΔH relative to the lowest isomer listed (kJ/mol) |
| --- | --- |
| CC(C)(N)c1nc(C(=O)N(C#N)[C@@H]2NCC[C@H]3O[C@]32CN)ns1 | 1.7 |
| CC(C)(N)c1nc(C(=O)N(C#N)[C@@H]2NCC[C@H]3O[C@@]32CN)ns1 | 188.2 |
| CC(C)(N)c1nc(C(=O)N(C#N)[C@@H]2NCC[C@@H]3O[C@@]32CN)ns1 | 0.0 |

C9H10FNS:

| isomer | ΔH relative to the lowest isomer listed (kJ/mol) |
| --- | --- |
| CS[N@@]1C[C@H]1c1ccc(F)cc1 | 10.9 |
| CS[N@@]1C[C@@H]1c1ccc(F)cc1 | 0.0 |

C5H8F2OS:

| isomer | ΔH relative to the lowest isomer listed (kJ/mol) |
| --- | --- |
| FC(F)CSC[C@@H]1CO1 | 106.8 |
| O=CC[C@@H](CS)C(F)F | 0.0 |
| CS/C=C/[C@@H](O)C(F)F | 53.4 |
| C=C[C@@H](C(F)F)[S@@](C)=O | 114.2 |
| OCCCC(=S)C(F)F | 59.9 |
| CSC/C(O)=C/C(F)F | 24.8 |

C13H19F2N5O:

| isomer | ΔH relative to the lowest isomer listed (kJ/mol) |
| --- | --- |
| FC(F)[C@@]1(Cc2cnno2)CC[C@@H](/N=N/[C@@H]2CCCN2)C1 | 1.0 |
| FC(F)[C@@]1(Cc2cnno2)CC[C@H](/N=N/[C@@H]2CCCN2)C1 | 0.0 |

C10H14BrNO3:

| isomer | ΔH relative to the lowest isomer listed (kJ/mol) |
| --- | --- |
| COC(=O)[C@@]12C[C@@H]1C[C@@H](Br)[C@H]2NC(C)=O | 7.4 |
| COC(=O)[C@@]12C[C@@H]1C[C@H](Br)[C@H]2NC(C)=O | 10.0 |
| COC(=O)[C@@]12C[C@@H]1C[C@@H](Br)[C@@H]2NC(C)=O | 0.0 |

C11H16O4:

| isomer | ΔH relative to the lowest isomer listed (kJ/mol) |
| --- | --- |
| C=C[C@@H](CC(=O)O)C[C@@H](C=C)CC(=O)O | 2.4 |
| C=C[C@H](CC(=O)O)C[C@@H](C=C)CC(=O)O | 0.0 |